Calculated isomers (gas phase, 298.15 K, ±0.2 kcal/mol)

C9H8N4O3S

isomer: enthalpy above the lowest of these (kcal/mol)
N#CCSc1c(N)ccc(/C=N/O)c1[N+](=O)[O-]: 0.0
N#CCSc1c(N)ccc(/C=N\O)c1[N+](=O)[O-]: 2.3

C8H9NO2

C#C/C=N\OC(=O)CC1CC1: 0.0
C#C/C=N/OC(=O)CC1CC1: 0.1

C4H8O2

CO[C@H]1O[C@@H]1C: 0.0
CO[C@H]1O[C@H]1C: 0.2

C10H11ClO

O[C@H](/C=C\Cl)Cc1ccccc1: 0.0
O[C@H](/C=C/Cl)Cc1ccccc1: 0.3